**Computed electron affinities of radicals (isolated molecules, 298.15 K, ±0.6 kcal/mol)**

| radical | anion | electron affinity (kcal/mol) |
| --- | --- | --- |
| COCNS(=O)(=O)[CH]C(C)(C)C | COCNS(=O)(=O)[CH-]C(C)(C)C | 47.8 |
| [CH2]C(=O)OCNS(=O)(=O)CC(=O)OC | [CH2-]C(=O)OCNS(=O)(=O)CC(=O)OC | 54.8 |
| COC(=O)CS(=O)(=O)N[CH]S(C)(=O)=O | COC(=O)CS(=O)(=O)N[CH-]S(C)(=O)=O | 59.5 |
| COC(=O)[CH]S(=O)(=O)NCc1ccccc1 | COC(=O)[CH-]S(=O)(=O)NCc1ccccc1 | 66.7 |
| COC(=O)CS(=O)(=O)NC[S] | COC(=O)CS(=O)(=O)NC[S-] | 67.0 |
| [CH2]S(=O)(=O)CNS(=O)(=O)CC(=O)OC | [CH2-]S(=O)(=O)CNS(=O)(=O)CC(=O)OC | 68.8 |
| COC(=O)[CH]S(=O)(=O)NCOC(C)=O | COC(=O)[CH-]S(=O)(=O)NCOC(C)=O | 70.7 |
| COC[N]S(=O)(=O)CC(C)(C)C | COC[N-]S(=O)(=O)CC(C)(C)C | 73.4 |
| COC(=O)[CH]S(=O)(=O)NCS | COC(=O)[CH-]S(=O)(=O)NCS | 74.1 |
| COCNS(=O)(=O)[CH]C(=O)O | COCNS(=O)(=O)[CH-]C(=O)O | 76.2 |
| COC(=O)CS(=O)(=O)[N]Cc1ccccc1 | COC(=O)CS(=O)(=O)[N-]Cc1ccccc1 | 78.2 |
| COC(=O)[CH]S(=O)(=O)NCS(C)(=O)=O | COC(=O)[CH-]S(=O)(=O)NCS(C)(=O)=O | 79.9 |
| COC(=O)CS(=O)(=O)[N]CS | COC(=O)CS(=O)(=O)[N-]CS | 80.0 |
| COC[N]S(=O)(=O)CC(=O)O | COC[N-]S(=O)(=O)CC(=O)O | 80.9 |
| COC(=O)CS(=O)(=O)[N]COC(C)=O | COC(=O)CS(=O)(=O)[N-]COC(C)=O | 85.6 |
| COC(=O)CS(=O)(=O)[N]CS(C)(=O)=O | COC(=O)CS(=O)(=O)[N-]CS(C)(=O)=O | 92.3 |
| COCNS(=O)(=O)CC([O])=O | COCNS(=O)(=O)CC(=O)[O-] | 102.3 |